Bonds broken and formed (computed, gas phase, 298.15 K, bond dissociation enthalpies in kcal/mol, machine-learned potential, ±0.5 kcal/mol)

N#CCNCCO + CCl → CCNCC#N + OCCl; broken C-C in N#CCNCCO 82.4, C-Cl in CCl 83.6; formed C-C in CCNCC#N 84.5, C-Cl in OCCl 83.2; ΔH 166.0 - 167.7 = -1.7 kcal/mol

NC(=O)CNCC=O + O → NO + O=CCNCC=O; broken N-C in NC(=O)CNCC=O 99.9, O-H in O 118.6; formed N-O in NO 63.6, C-H in O=CCNCC=O 87.7; ΔH 218.5 - 151.3 = 67.2 kcal/mol

NC(=O)CNCCl + Br → NBr + O=CCNCCl; broken N-C in NC(=O)CNCCl 100.5, Br-H in Br 87.2; formed N-Br in NBr 52.1, C-H in O=CCNCCl 90.9; ΔH 187.7 - 143.0 = 44.7 kcal/mol

NC(=O)CNCO + OO → OCNCO + NC(=O)O; broken C-C in NC(=O)CNCO 81.5, O-O in OO 50.1; formed C-O in OCNCO 92.9, C-O in NC(=O)O 109.2; ΔH 131.6 - 202.1 = -70.5 kcal/mol

NCCNCC(F)(F)F + [H][H] → CNCCN + FC(F)F; broken C-C in NCCNCC(F)(F)F 92.3, H-H in [H][H] 104.1; formed C-H in CNCCN 91.6, C-H in FC(F)F 106.6; ΔH 196.4 - 198.2 = -1.8 kcal/mol

NCCNCCl + [H][H] → CNCCN + Cl; broken C-Cl in NCCNCCl 80.6, H-H in [H][H] 104.1; formed C-H in CNCCN 91.6, Cl-H in Cl 103.0; ΔH 184.7 - 194.6 = -9.9 kcal/mol